Reaction energies (computed, isolated molecules, 298.15 K, ±0.7 kcal/mol):

reaction	heat of reaction (kcal/mol)	Gibbs energy of reaction (kcal/mol)	log10 K
CCc1ccc(C(C)(C)C)cc1 + nitric acid (O[N+](=O)[O-]) = CCc1ccc(C(C)(C)C)cc1[N+](=O)[O-] + water (O)	-29.3	-27.3	20.0
CCC1CC(C(N)=O)OC1=O + chlorine (ClCl) = CCC1(Cl)CC(C(N)=O)OC1=O + hydrogen chloride (Cl)	-28.5	-27.6	20.2
CC(=O)CP(C)C + chlorine (ClCl) = CP(C)CC(=O)CCl + hydrogen chloride (Cl)	-25.0	-24.2	17.8
C=CC1CCN(CO)C(=O)C1 + water (O) = O=C1CC(CCO)CCN1CO	-8.4	2.9	-2.1